Heats of reaction, computed (isolated molecules, 298.15 K, ±0.03 eV)

reaction: type; ΔH (eV)
CC(C)(C)CC=CC(F)(F)F + methane (C) -> C=CC(F)(F)F + CCC(C)(C)C: exchange of groups with methane; 0.293
CC(C)(C)CC=CC1CC1 + 1,3-butadiene (C=CC=C) -> CC(C)(C)CC1CC=CCC1C1CC1: Diels-Alder reaction with 1,3-butadiene; -1.553
CC(C)(C)CC=CC=O + hydrogen chloride (Cl) -> CC(C)(C)CCC(Cl)C=O: addition of hydrogen chloride to the C=C bond; -0.385